# Vibrations, computed (gas phase, harmonic)

## C=C(C)/C=C/C=N/OC(C)=O, C8H11NO2

Harmonic vibrations (cm^-1): 37, 57, 65, 113, 162, 178, 191, 212, 244, 245, 350, 359, 415, 467, 517, 528, 571, 598, 640, 710, 851, 865, 875, 921, 964, 992, 1004, 1008, 1032, 1045, 1068, 1070, 1188, 1246, 1272, 1324, 1353, 1370, 1408, 1417, 1452, 1472, 1483, 1491, 1506, 1626, 1668, 1682, 1837, 3038, 3074, 3100, 3133, 3137, 3147, 3150, 3151, 3184, 3195, 3241
Zero-point energy: 464.7 kJ/mol
Entropy at 298.15 K (vibrations below 60 cm^-1 counted as 60): 458.1 J/(mol K)
Rotational constants (GHz): 4.261, 0.326, 0.304

## C=C(C)/C=C\C=N/OC(C)=O, C8H11NO2

Harmonic vibrations (cm^-1): 31, 47, 66, 102, 130, 175, 189, 198, 234, 281, 361, 394, 434, 491, 544, 572, 595, 624, 697, 750, 818, 853, 867, 930, 950, 974, 981, 1010, 1030, 1032, 1068, 1069, 1128, 1239, 1267, 1281, 1332, 1408, 1415, 1439, 1452, 1472, 1482, 1489, 1502, 1632, 1676, 1687, 1835, 3034, 3075, 3097, 3134, 3144, 3148, 3152, 3184, 3190, 3217, 3240
Zero-point energy: 465.6 kJ/mol
Entropy at 298.15 K (vibrations below 60 cm^-1 counted as 60): 457.2 J/(mol K)
Rotational constants (GHz): 3.637, 0.393, 0.370

## C=C(C)/C=C\C=N/SC, C7H11NS

Harmonic vibrations (cm^-1): 18, 53, 84, 110, 151, 190, 257, 289, 297, 307, 430, 442, 557, 570, 678, 707, 747, 759, 806, 815, 903, 920, 980, 988, 995, 1003, 1033, 1070, 1118, 1279, 1351, 1354, 1373, 1407, 1439, 1466, 1472, 1489, 1496, 1513, 1579, 1635, 1664, 3040, 3053, 3108, 3130, 3144, 3149, 3149, 3158, 3166, 3202, 3240
Zero-point energy: 432.7 kJ/mol
Entropy at 298.15 K (vibrations below 60 cm^-1 counted as 60): 430.6 J/(mol K)
Rotational constants (GHz): 5.214, 0.494, 0.454